Computed geometry and vibrations of C=CC/C(C)=C\O, C6H10O (gas phase, Å, at the energy minimum)

Frequencies (harmonic, cm-1): 37, 115, 210, 216, 258, 311, 320, 423, 468, 525, 589, 641, 847, 891, 930, 941, 946, 1023, 1029, 1060, 1123, 1178, 1203, 1266, 1306, 1322, 1370, 1411, 1425, 1456, 1481, 1489, 1506, 1682, 1728, 3019, 3021, 3070, 3075, 3117, 3137, 3154, 3197, 3236, 3755
Zero-point energy: 3.999 eV
Entropy at 298.15 K (vibrations below 60 cm^-1 counted as 60): 367.6 J/(mol K)
Rotational constants (GHz): 3.685, 2.021, 1.406

17
C6H10O
C -0.517 -2.583 0.060
C -0.898 -1.304 0.065
C -0.223 -0.219 0.853
C 0.271 0.922 -0.008
C -0.224 2.302 0.305
C 1.132 0.724 -1.011
O 1.661 -0.470 -1.400
H -1.033 -3.323 -0.534
H 0.316 -2.920 0.664
H -1.734 -0.997 -0.554
H -0.931 0.180 1.582
H 0.604 -0.654 1.423
H 0.021 2.580 1.332
H -1.310 2.365 0.207
H 0.218 3.042 -0.360
H 1.509 1.540 -1.611
H 1.139 -1.185 -1.016